## Computed conformers (gas phase, atoms numbered as in the SMILES, hydrogens last, machine-learned potential, ±0.004 eV)

### C[C@H]1N[C@H](/C=C(/CCO)[C@H]2CCCCCCS2)S[C@H]1CCO

| conformer | shape | relative energy (eV) |
| --- | --- | --- |
| 1 | N3-C4-C5-C6 166°; C5-C6-C7-C8 16°; C6-C7-C8-O9 -74°; C7-C8-O9-H34 -175°; C5-C6-C10-C11 122° | 0.000 |
| 2 | N3-C4-C5-C6 130°; C5-C6-C7-C8 -108°; C6-C7-C8-O9 64°; C7-C8-O9-H34 -67°; C5-C6-C10-C11 -62° | 0.022 |
| 3 | N3-C4-C5-C6 139°; C5-C6-C7-C8 -72°; C6-C7-C8-O9 -176°; C7-C8-O9-H34 -64°; C5-C6-C10-C11 116° | 0.104 |
| 4 | N3-C4-C5-C6 166°; C5-C6-C7-C8 14°; C6-C7-C8-O9 -73°; C7-C8-O9-H34 -173°; C5-C6-C10-C11 111° | 0.119 |
| 5 | N3-C4-C5-C6 -36°; C5-C6-C7-C8 104°; C6-C7-C8-O9 -63°; C7-C8-O9-H34 50°; C5-C6-C10-C11 -54° | 0.156 |

### C[C@H]1N[C@H](/C=C(\CCO)[C@@H]2CCCCCCS2)S[C@H]1CCO

| conformer | shape | relative energy (eV) |
| --- | --- | --- |
| 1 | N3-C4-C5-C6 116°; C5-C6-C7-C8 -76°; C6-C7-C8-O9 -177°; C7-C8-O9-H34 -176°; C5-C6-C10-C11 -117°; hydrogen bond O22-H···N3 1.90 Å | 0.000 |
| 2 | N3-C4-C5-C6 82°; C5-C6-C7-C8 -102°; C6-C7-C8-O9 56°; C7-C8-O9-H34 31°; C5-C6-C10-C11 23°; hydrogen bond O9-H···N3 2.02 Å | 0.135 |
| 3 | N3-C4-C5-C6 130°; C5-C6-C7-C8 92°; C6-C7-C8-O9 -64°; C7-C8-O9-H34 64°; C5-C6-C10-C11 101° | 0.157 |
| 4 | N3-C4-C5-C6 115°; C5-C6-C7-C8 -86°; C6-C7-C8-O9 65°; C7-C8-O9-H34 -180°; C5-C6-C10-C11 -113° | 0.173 |
| 5 | N3-C4-C5-C6 138°; C5-C6-C7-C8 96°; C6-C7-C8-O9 66°; C7-C8-O9-H34 -73°; C5-C6-C10-C11 63° | 0.213 |